# Computed bond lengths and angles of C(=N\c1ccccc1)/n1nncc1Nc1cncc2ccccc12 (isolated molecules, atoms numbered as in the SMILES, hydrogens last)

bond	length (Å)
C1=N2	1.272
N2-C3	1.414
C3:C4	1.395
C4:C5	1.390
C5:C6	1.390
C6:C7	1.392
C7:C8	1.388
C1-N9	1.381
N9:N10	1.378
N10:N11	1.282
N11:C12	1.369
C12:C13	1.377
C13-N14	1.361
N14-C15	1.390
C15:C16	1.377
C16:N17	1.358
N17:C18	1.309
C18:C19	1.419
C19:C20	1.413
C20:C21	1.371
C21:C22	1.411
C22:C23	1.373
C23:C24	1.416
C8:C3	1.394
C13:N9	1.373
C24:C15	1.428
C24:C19	1.412
C1-H25	1.088
C4-H26	1.082
C5-H27	1.081
C6-H28	1.080
C7-H29	1.081
C8-H30	1.081
C12-H31	1.072
N14-H32	1.013
C16-H33	1.078
C18-H34	1.084
C20-H35	1.082
C21-H36	1.080
C22-H37	1.081
C23-H38	1.082

angle	value (degrees)
N2-C1-N9	121.2
C1-N2-C3	118.3
N2-C3-C4	122.5
N2-C3-C8	117.6
C4-C3-C8	119.9
C3-C4-C5	119.8
C4-C5-C6	120.3
C5-C6-C7	119.7
C6-C7-C8	120.3
C7-C8-C3	120.0
C1-N9-N10	118.8
C1-N9-C13	130.7
N10-N9-C13	110.4
N9-N10-N11	106.8